Distorted molecules: computed positions (Å) and forces (kcal/mol/Å, ±0.2); atoms in the order of the SMILES, hydrogens last

OCC/C=C(/O)CB(O)O

Energy above the relaxed shape: 75.3 kcal/mol

O1: at (1.093, -1.838, -1.859); force (198.9, 21.4, -57.8)
C2: at (1.216, -0.637, -2.503); force (-56.5, 109.7, -17.0)
C3: at (0.841, 0.609, -1.552); force (60.4, -46.3, 73.2)
C4: at (-0.608, 0.672, -1.045); force (62.7, -58.5, 42.1)
C5: at (-0.844, 0.018, 0.146); force (-90.8, 45.1, -46.0)
O6: at (-2.338, -0.006, 0.474); force (77.2, -23.3, 37.4)
C7: at (-0.047, -0.544, 1.270); force (13.4, 81.8, -32.4)
B8: at (-0.198, 0.367, 2.587); force (176.0, -74.9, -2.7)
O9: at (0.920, 0.350, 3.440); force (-13.2, 50.8, 51.9)
O10: at (-1.202, 0.954, 3.022); force (-117.5, 60.9, 33.5)
H11: at (0.288, -1.995, -1.653); force (-194.9, -34.2, 48.8)
H12: at (0.412, -0.279, -3.318); force (35.3, -49.0, 17.7)
H13: at (2.217, -0.406, -2.918); force (-12.7, -19.9, 9.1)
H14: at (1.160, 1.496, -1.998); force (4.9, 34.2, -27.7)
H15: at (1.714, 0.545, -0.618); force (-64.2, 3.1, -47.9)
H16: at (-1.403, 0.887, -1.738); force (-4.1, 6.6, 0.1)
H17: at (-2.807, 0.345, -0.255); force (-10.4, 13.8, -25.7)
H18: at (-0.530, -1.398, 1.473); force (-37.9, -81.5, 22.8)
H19: at (0.934, -0.794, 0.879); force (4.7, 5.7, 12.1)
H20: at (0.763, 0.965, 4.308); force (8.9, -54.4, -77.1)
H21: at (-1.880, 0.702, 2.415); force (-40.1, 9.2, -14.1)

OB(O)C1=CCCC1

Energy above the relaxed shape: 31.6 kcal/mol

O1: at (1.964, -1.142, 1.718); force (31.6, -11.9, 36.1)
B2: at (0.898, -0.338, 1.727); force (-54.9, 28.6, -52.8)
O3: at (0.377, 0.318, 2.815); force (-25.8, 7.6, -64.2)
C4: at (0.144, -0.101, 0.259); force (106.5, -81.9, 41.6)
C5: at (0.658, -0.806, -0.832); force (-132.5, 125.5, 12.6)
C6: at (-0.253, -0.397, -2.018); force (-63.6, -9.3, 88.4)
C7: at (-1.068, 0.913, -1.512); force (0.7, -104.5, 61.9)
C8: at (-0.998, 0.737, 0.075); force (-23.5, 54.3, -33.2)
H9: at (2.375, -1.160, 2.609); force (-4.0, -5.7, -23.0)
H10: at (0.794, 0.138, 3.601); force (31.8, -12.0, 64.6)
H11: at (1.420, -1.440, -0.900); force (68.0, -55.7, 1.6)
H12: at (0.138, -0.087, -2.877); force (52.4, 13.7, -83.9)
H13: at (-0.976, -1.210, -2.208); force (6.4, 5.3, -2.7)
H14: at (-2.072, 0.914, -1.847); force (-20.5, 2.5, -11.9)
H15: at (-0.552, 1.719, -1.823); force (35.9, 65.0, -20.9)
H16: at (-1.906, 0.291, 0.463); force (-6.2, -5.8, 0.8)
H17: at (-0.889, 1.700, 0.643); force (-2.6, -15.8, -15.0)